Geometry and vibrations, calculated (isolated molecules, Å, at the energy minimum):

CC#CCOCC=O, C6H8O2:

16
CC#CCOCC=O
C -0.0139 -0.7585 1.8870
H 0.5567 2.3167 -2.5668
O -1.1297 -1.3113 1.2281
H -0.1872 0.2710 2.2114
C -0.9098 0.2176 -0.6172
H 1.8262 1.3286 -1.8418
H -2.2383 0.4134 0.9950
O 2.2243 -0.1487 1.2831
H 1.2242 -1.5529 0.2278
C -0.1263 0.7116 -1.3905
C 0.8426 1.2992 -2.3083
H 0.9122 0.7171 -3.2248
H -2.5960 -0.9356 -0.0905
C -1.7927 -0.3805 0.3874
C 1.2475 -0.8152 1.0478
H 0.1601 -1.3725 2.7723

Frequencies (harmonic, cm-1): 39, 58, 68, 119, 195, 210, 294, 346, 365, 387, 500, 580, 736, 776, 962, 1026, 1056, 1058, 1061, 1118, 1149, 1176, 1271, 1320, 1349, 1394, 1410, 1419, 1467, 1490, 1492, 1498, 1783, 2315, 2954, 3016, 3032, 3050, 3093, 3117, 3125, 3130
Zero-point energy: 80.1 kcal/mol
Entropy at 298.15 K (vibrations below 60 cm^-1 counted as 60): 403.5 J/(mol K)
Rotational constants (GHz): 2.425, 1.652, 1.032

CN(C)[C@@]1(S)C[C@@](Cl)(C(=O)OCB(O)O)CCO1, C9H17BClNO5S:

35
CN(C)[C@@]1(S)C[C@@](Cl)(C(=O)OCB(O)O)CCO1
Cl -0.1943 -0.2666 -2.6224
N 0.9309 2.5533 1.1231
H -1.2263 2.3526 -2.2025
C -1.7429 2.2183 -1.2495
C 0.0381 2.6193 2.2752
B 0.8697 -4.4977 -0.4476
H 0.5714 3.1348 3.0715
C -0.4227 -3.6752 -0.0571
H 2.0216 0.8976 1.9250
H -0.2507 1.6294 2.6572
C -2.1434 0.7735 -1.0415
H -2.8051 0.4290 -1.8341
C 0.3153 2.0044 -0.0779
C -0.9089 -0.1066 -0.9715
O -0.1941 -2.3010 -0.4495
S 1.4065 2.4052 -1.5162
H -0.2760 0.2784 1.0081
H 1.7666 -6.2061 -0.3034
O 0.9663 -5.7736 0.0016
H -0.6406 -3.7094 1.0101
O -0.9135 2.6694 -0.1863
H 2.6587 2.5098 2.2657
H -0.8558 3.1792 2.0308
H 1.0618 -0.0406 -0.0932
C -1.2772 -1.5236 -0.5397
H -2.6146 2.8666 -1.2274
C 0.1119 0.4782 0.0043
H 2.8387 1.8254 0.6472
O 1.8487 -3.9633 -1.2196
H -2.6763 0.6756 -0.0948
O -2.3965 -1.8797 -0.2879
H 1.6510 -3.0558 -1.4662
H -1.3083 -4.0504 -0.5707
C 2.1757 1.9010 1.5040
H 1.6144 3.6485 -1.0649

Frequencies (harmonic, cm-1): 12, 40, 43, 54, 80, 88, 100, 123, 171, 175, 200, 222, 238, 248, 257, 263, 275, 302, 313, 343, 369, 372, 396, 416, 425, 448, 462, 484, 514, 543, 554, 587, 617, 639, 644, 751, 780, 822, 830, 843, 890, 900, 918, 954, 970, 991, 1023, 1032, 1050, 1057, 1069, 1104, 1119, 1126, 1137, 1158, 1188, 1199, 1244, 1253, 1254, 1271, 1296, 1306, 1308, 1329, 1361, 1394, 1413, 1421, 1440, 1460, 1467, 1471, 1476, 1482, 1500, 1507, 1514, 1515, 1526, 1797, 2698, 2956, 2962, 3034, 3048, 3064, 3065, 3089, 3096, 3109, 3123, 3130, 3133, 3148, 3179, 3832, 3860
Zero-point energy: 173.6 kcal/mol
Entropy at 298.15 K (vibrations below 60 cm^-1 counted as 60): 601.3 J/(mol K)
Rotational constants (GHz): 0.534, 0.202, 0.190